Computed forces (±0.2 kcal/mol/Å), one bond to hydrogen stretched or pressed. Atoms in the order of the SMILES, hydrogens last

| molecule | bond | relaxed length (Å) | length (Å) | force on H, away from its neighbour (kcal/mol/Å) | energy above the relaxed shape (kcal/mol) |
| --- | --- | --- | --- | --- | --- |
| FC/C=C\C=C/Br | C3–H10 | 1.082 | 1.406 | -108.9 | 23.8 |
| C=C[C@@H](S/C=C/Br)[N+](=O)[O-] | C2–H13 | 1.081 | 1.405 | -111.0 | 24.2 |
| CC(=O)CC[C@@H](C(C)=O)C(=O)O | C1–H15 | 1.090 | 1.308 | -91.6 | 12.2 |
| CC(C)/C=C/C=N\c1ccc(Cl)cc1 | C1–H15 | 1.091 | 1.417 | -102.7 | 22.7 |
| CC#C/C=C\N(C)CS | C4–H13 | 1.081 | 1.298 | -95.6 | 12.7 |
| CP(C)[C@@H]1CC[C@@H](S(C)(=O)=O)C1=O | C6–H23 | 1.088 | 1.001 | 86.6 | 3.5 |
| CC(=O)N/N=C/C=C\OC(C)=O | C1–H13 | 1.084 | 0.997 | 88.8 | 3.6 |